**Computed vibrations (isolated molecules, harmonic)**

C=C(/C=C/CF)C(C)=O, C7H9FO

Frequencies (harmonic, cm-1): 45, 58, 92, 116, 160, 198, 275, 334, 361, 387, 477, 522, 600, 633, 716, 787, 850, 941, 955, 989, 999, 1019, 1046, 1052, 1132, 1160, 1254, 1300, 1323, 1365, 1401, 1420, 1446, 1482, 1489, 1517, 1663, 1712, 1739, 3052, 3058, 3116, 3125, 3160, 3163, 3167, 3180, 3253
Zero-point energy: 378.6 kJ/mol
Entropy at 298.15 K (vibrations below 60 cm^-1 counted as 60): 415.5 J/(mol K)
Rotational constants (GHz): 4.210, 0.666, 0.589

C=C(/C=C\CF)C(C)=O, C7H9FO

Frequencies (harmonic, cm-1): 41, 51, 130, 154, 169, 213, 292, 337, 356, 440, 480, 544, 613, 649, 713, 782, 804, 918, 954, 988, 998, 1017, 1049, 1062, 1097, 1145, 1246, 1281, 1324, 1382, 1399, 1443, 1464, 1483, 1489, 1509, 1661, 1695, 1743, 3043, 3051, 3100, 3124, 3163, 3167, 3174, 3199, 3252
Zero-point energy: 379.1 kJ/mol
Entropy at 298.15 K (vibrations below 60 cm^-1 counted as 60): 407.6 J/(mol K)
Rotational constants (GHz): 3.462, 0.765, 0.693

CC(=O)N[C@H]1CC(=O)N(C(C)=O)C1, C8H12N2O3

Frequencies (harmonic, cm-1): 36, 44, 55, 62, 84, 137, 169, 190, 206, 243, 310, 328, 368, 392, 445, 452, 562, 595, 601, 611, 638, 648, 714, 793, 911, 920, 948, 986, 1006, 1018, 1027, 1060, 1067, 1068, 1130, 1169, 1194, 1249, 1257, 1287, 1293, 1332, 1347, 1381, 1404, 1412, 1420, 1460, 1465, 1480, 1481, 1494, 1524, 1546, 1746, 1757, 1807, 3059, 3062, 3065, 3069, 3115, 3128, 3142, 3145, 3152, 3161, 3178, 3651
Zero-point energy: 533.9 kJ/mol
Entropy at 298.15 K (vibrations below 60 cm^-1 counted as 60): 488.6 J/(mol K)
Rotational constants (GHz): 1.540, 0.452, 0.419

N#Cc1ccc(CCC[C@H]2CO2)cc1, C12H13NO

Frequencies (harmonic, cm-1): 32, 52, 71, 80, 119, 144, 166, 249, 266, 352, 364, 397, 409, 415, 483, 518, 549, 571, 656, 682, 739, 772, 797, 824, 854, 863, 877, 891, 957, 963, 979, 998, 1026, 1042, 1088, 1101, 1119, 1133, 1161, 1175, 1193, 1200, 1219, 1232, 1241, 1292, 1305, 1322, 1342, 1356, 1384, 1390, 1447, 1460, 1478, 1493, 1499, 1535, 1548, 1611, 1660, 2279, 3028, 3036, 3049, 3072, 3084, 3106, 3112, 3121, 3174, 3194, 3206, 3208, 3208
Zero-point energy: 586.3 kJ/mol
Entropy at 298.15 K (vibrations below 60 cm^-1 counted as 60): 474.0 J/(mol K)
Rotational constants (GHz): 1.416, 0.353, 0.308

N[C@H]1C[C@H](B(O)O)CCS1, C5H12BNO2S

Frequencies (harmonic, cm-1): 26, 85, 145, 153, 226, 257, 278, 308, 378, 383, 411, 446, 488, 535, 580, 601, 643, 659, 709, 789, 860, 872, 895, 942, 956, 1017, 1019, 1035, 1067, 1093, 1125, 1162, 1168, 1228, 1244, 1284, 1285, 1322, 1342, 1375, 1379, 1398, 1408, 1430, 1474, 1478, 1488, 1664, 2978, 3009, 3027, 3033, 3064, 3075, 3084, 3102, 3506, 3589, 3853, 3884
Zero-point energy: 486.4 kJ/mol
Entropy at 298.15 K (vibrations below 60 cm^-1 counted as 60): 420.1 J/(mol K)
Rotational constants (GHz): 2.007, 0.698, 0.598

N[C@H]1C[C@@H](B(O)O)CCS1, C5H12BNO2S

Frequencies (harmonic, cm-1): 83, 114, 127, 195, 225, 294, 313, 346, 370, 406, 438, 442, 493, 511, 562, 609, 645, 682, 713, 772, 847, 869, 909, 952, 972, 992, 1004, 1035, 1052, 1075, 1126, 1156, 1162, 1193, 1249, 1272, 1300, 1322, 1350, 1364, 1371, 1384, 1396, 1428, 1470, 1485, 1499, 1639, 2996, 3006, 3006, 3037, 3050, 3062, 3084, 3112, 3492, 3592, 3854, 3896
Zero-point energy: 486.9 kJ/mol
Entropy at 298.15 K (vibrations below 60 cm^-1 counted as 60): 409.3 J/(mol K)
Rotational constants (GHz): 1.792, 0.932, 0.803